Electron affinities of radicals, calculated (isolated molecules, 298.15 K, machine-learned potential, ±0.5 kcal/mol)

{"radical": "CN(C)COC(=O)NC[NH]", "anion": "CN(C)COC(=O)NC[NH-]", "electron_affinity_kcal_per_mol": 33.0}
{"radical": "CNC(=O)O[CH]C(=O)OC", "anion": "CNC(=O)O[CH-]C(=O)OC", "electron_affinity_kcal_per_mol": 35.7}
{"radical": "CN(C)COC(=O)NC[O]", "anion": "CN(C)COC(=O)NC[O-]", "electron_affinity_kcal_per_mol": 56.7}
{"radical": "CN(C)COC(=O)NC[S]", "anion": "CN(C)COC(=O)NC[S-]", "electron_affinity_kcal_per_mol": 58.2}
{"radical": "C[N]C(=O)OCC1CC1", "anion": "C[N-]C(=O)OCC1CC1", "electron_affinity_kcal_per_mol": 59.6}
{"radical": "C[N]C(=O)OCC(C)(C)C", "anion": "C[N-]C(=O)OCC(C)(C)C", "electron_affinity_kcal_per_mol": 60.9}
{"radical": "C[N]C(=O)OCC(=O)OC", "anion": "C[N-]C(=O)OCC(=O)OC", "electron_affinity_kcal_per_mol": 64.3}
{"radical": "CN(C)COC(=O)[N]CN", "anion": "CN(C)COC(=O)[N-]CN", "electron_affinity_kcal_per_mol": 65.4}
{"radical": "C[N]C(=O)OCBr", "anion": "C[N-]C(=O)OCBr", "electron_affinity_kcal_per_mol": 67.4}
{"radical": "CN(C)COC(=O)[N]CO", "anion": "CN(C)COC(=O)[N-]CO", "electron_affinity_kcal_per_mol": 68.9}
{"radical": "C[N]C(=O)OCC(F)(F)F", "anion": "C[N-]C(=O)OCC(F)(F)F", "electron_affinity_kcal_per_mol": 69.5}
{"radical": "CN(C)COC(=O)[N]CS", "anion": "CN(C)COC(=O)[N-]CS", "electron_affinity_kcal_per_mol": 70.3}